**Computed reaction enthalpies from bond strengths (gas phase, 298.15 K, bond dissociation enthalpies in kJ/mol, ±2 kJ/mol)**

C#CCCC(=O)F + methane, C → C#CCCC(C)=O + hydrogen fluoride, F; broken C-F in C#CCCC(=O)F 508.4, C-H in methane, C 438.0; formed C-C in C#CCCC(C)=O 355.5, F-H in hydrogen fluoride, F 570.3; ΔH 946.4 - 925.8 = 20.6 kJ/mol

C#Cc1cc(C2CC2)n[nH]1 + chloromethane, CCl → Cc1cc(C2CC2)n[nH]1 + chloroacetylene, C#CCl; broken C-C in C#Cc1cc(C2CC2)n[nH]1 612.0, C-Cl in chloromethane, CCl 349.7; formed C-C in Cc1cc(C2CC2)n[nH]1 463.5, C-Cl in chloroacetylene, C#CCl 458.6; ΔH 961.7 - 922.1 = 39.6 kJ/mol

COCOC[Si](C)(C)C + hydrogen sulfide, S → COCS + C[Si](C)(C)CO; broken C-O in COCOC[Si](C)(C)C 333.2, S-H in hydrogen sulfide, S 380.5; formed C-S in COCS 302.8, O-H in C[Si](C)(C)CO 396.3; ΔH 713.7 - 699.1 = 14.6 kJ/mol